**Tautomers, computed (isolated molecules, 298.15 K, ±0.03 eV)**

tautomer A: tautomer B; ΔH (A to B) (eV); ΔG (A to B) (eV); B at equilibrium (%)
- N=C(O)C1C(=N)NN=C1S(=O)(=O)NCNCN: NCNCNS(=O)(=O)c1[nH]nc(N)c1C(N)=O; -1.510; -1.520; >99
- N=C(O)C1C(N)=NN=C1S(=O)(=O)NCNCN: NCNCNS(=O)(=O)c1[nH]nc(N)c1C(N)=O; -1.439; -1.409; >99
- NCNCNS(=O)(=O)C1=NN=C(N)C1=C(N)O: NCNCNS(=O)(=O)c1[nH]nc(N)c1C(N)=O; -0.530; -0.569; >99
- NCNCNS(=O)(=O)C1=NN=C(N)C1C(N)=O: NCNCNS(=O)(=O)c1[nH]nc(N)c1C(N)=O; -0.641; -0.648; >99
- CSCN(C)C(O)=CC(F)(F)F: CSCN(C)C(=O)CC(F)(F)F; -0.884; -0.906; >99
- COC(O)=c1ccc(=C2CC2)cc1: COC(=O)c1ccc(C2CC2)cc1; -2.375; -2.330; >99
- COC(=O)C1C=CC(=C2CC2)C=C1: COC(=O)c1ccc(C2CC2)cc1; -1.741; -1.715; >99